Reaction enthalpies from bond strengths (computed, isolated molecules, 298.15 K, bond dissociation enthalpies in kcal/mol, machine-learned potential, ±0.6 kcal/mol):

NC(=O)C1CCCCC1 + S → SC1CCCCC1 + NC=O
Broken: C-C in NC(=O)C1CCCCC1 86.4, S-H in S 90.9
Formed: C-S in SC1CCCCC1 75.1, C-H in NC=O 93.8
ΔH = 177.3 - 168.9 = 8.4 kcal/mol

NC1CCC(c2ccc([N+](=O)[O-])cc2)CC1 + CCl → CC1CCC(c2ccc([N+](=O)[O-])cc2)CC1 + NCl
Broken: C-N in NC1CCC(c2ccc([N+](=O)[O-])cc2)CC1 86.8, C-Cl in CCl 83.6
Formed: C-C in CC1CCC(c2ccc([N+](=O)[O-])cc2)CC1 89.5, N-Cl in NCl 61.3
ΔH = 170.4 - 150.8 = 19.6 kcal/mol

NC1CCC(c2ccccc2)CC1 + Cl → NC1(Cl)CCC(c2ccccc2)CC1 + [H][H]
Broken: C-H in NC1CCC(c2ccccc2)CC1 91.2, Cl-H in Cl 103.0
Formed: C-Cl in NC1(Cl)CCC(c2ccccc2)CC1 84.1, H-H in [H][H] 104.1
ΔH = 194.2 - 188.2 = 6.0 kcal/mol

NCC1CCC(C(=O)O)CC1 + N → NC1CCC(C(=O)O)CC1 + CN
Broken: C-C in NCC1CCC(C(=O)O)CC1 81.8, N-H in N 107.2
Formed: C-N in NC1CCC(C(=O)O)CC1 87.0, C-H in CN 92.7
ΔH = 189.0 - 179.7 = 9.3 kcal/mol